# Conformers (calculated, isolated molecules, atoms numbered as in the SMILES, hydrogens last, machine-learned potential, ±0.4 kJ/mol)

## C=Cc1cccc(NCCO)c1

conformer  shape                                                                                            energy above the lowest (kJ/mol)
1          C1-C2-C3-C4 -169°; C6-C7-N8-C9 -162°; C7-N8-C9-C10 -93°; N8-C9-C10-O11 -57°; C9-C10-O11-H24 52°  0.00
2          C1-C2-C3-C4 177°; C6-C7-N8-C9 163°; C7-N8-C9-C10 -175°; N8-C9-C10-O11 60°; C9-C10-O11-H24 -174°  0.41
3          C1-C2-C3-C4 -1°; C6-C7-N8-C9 19°; C7-N8-C9-C10 175°; N8-C9-C10-O11 -60°; C9-C10-O11-H24 174°     0.93
4          C1-C2-C3-C4 9°; C6-C7-N8-C9 163°; C7-N8-C9-C10 93°; N8-C9-C10-O11 58°; C9-C10-O11-H24 -51°       0.94
5          C1-C2-C3-C4 -168°; C6-C7-N8-C9 20°; C7-N8-C9-C10 -93°; N8-C9-C10-O11 -57°; C9-C10-O11-H24 52°    1.13

## NN[C@@H]1OCS[C@@H]1/C=N\[C@@H](N)c1ccc(NO)c(B(O)O)c1

conformer  shape                                                                                                                              energy above the lowest (kJ/mol)
1          H23-N1-N2-C3 -93°; N1-N2-C3-O4 -172°; S6-C7-C8-N9 111°; C8-N9-C10-N11 -48°; N9-C10-N11-H32 -50°; hydrogen bond N16-H···O21 2.06 Å  0.00
2          H23-N1-N2-C3 96°; N1-N2-C3-O4 -177°; S6-C7-C8-N9 108°; C8-N9-C10-N11 163°; N9-C10-N11-H32 49°; hydrogen bond N16-H···O21 2.02 Å    5.22
3          H23-N1-N2-C3 -160°; N1-N2-C3-O4 -62°; S6-C7-C8-N9 104°; C8-N9-C10-N11 150°; N9-C10-N11-H32 46°; hydrogen bond O17-H···O21 1.96 Å   10.13
4          H23-N1-N2-C3 166°; N1-N2-C3-O4 -75°; S6-C7-C8-N9 103°; C8-N9-C10-N11 177°; N9-C10-N11-H32 -52°; hydrogen bond O17-H···O21 1.96 Å   27.38

## NN[C@@H]1OCS[C@@H]1/C=N\[C@H](N)c1ccc(NO)c(B(O)O)c1

conformer  shape                                                                                                                            energy above the lowest (kJ/mol)
1          H23-N1-N2-C3 85°; N1-N2-C3-O4 -64°; S6-C7-C8-N9 153°; C8-N9-C10-N11 -140°; N9-C10-N11-H32 60°; hydrogen bond N1-H···O20 2.29 Å   0.00
2          H23-N1-N2-C3 90°; N1-N2-C3-O4 43°; S6-C7-C8-N9 142°; C8-N9-C10-N11 -81°; N9-C10-N11-H32 -169°; hydrogen bond N16-H···O20 2.04 Å  7.02
3          H23-N1-N2-C3 -85°; N1-N2-C3-O4 -60°; S6-C7-C8-N9 127°; C8-N9-C10-N11 72°; N9-C10-N11-H32 -50°; hydrogen bond N16-H···O20 2.02 Å  16.21
4          H23-N1-N2-C3 -160°; N1-N2-C3-O4 -63°; S6-C7-C8-N9 90°; C8-N9-C10-N11 -149°; N9-C10-N11-H32 -50°                                  19.74
5          H23-N1-N2-C3 -76°; N1-N2-C3-O4 -167°; S6-C7-C8-N9 113°; C8-N9-C10-N11 72°; N9-C10-N11-H32 162°; hydrogen bond N1-H···N11 2.26 Å  19.83